**Enthalpies of homolysis (calculated, isolated molecules, 298.15 K, machine-learned potential, ±0.02 eV)**

**CC(=O)C=CC=Nc1ccc(C)cc1**

{"bond": "C-C", "radicals_formed": "[CH3] (methyl radical) + Cc1ccc(N=CC=C[C]=O)cc1", "enthalpy_of_homolysis_ev": 3.337}
{"bond": "C-C", "radicals_formed": "C[C]=O (acetyl radical) + [CH]=CC=Nc1ccc(C)cc1", "enthalpy_of_homolysis_ev": 4.224}
{"bond": "C-C", "radicals_formed": "[CH]=CC(C)=O + [CH]=Nc1ccc(C)cc1", "enthalpy_of_homolysis_ev": 4.560}
{"bond": "C-N", "radicals_formed": "CC(=O)C=CC=[N] + Cc1cc[c]cc1", "enthalpy_of_homolysis_ev": 4.061}
{"bond": "C-C", "radicals_formed": "CC(=O)C=CC=Nc1cc[c]cc1 + [CH3] (methyl radical)", "enthalpy_of_homolysis_ev": 4.499}
{"bond": "C-H", "radicals_formed": "[CH2]C(=O)C=CC=Nc1ccc(C)cc1 + [H] (hydrogen atom)", "enthalpy_of_homolysis_ev": 4.182}
{"bond": "C-H", "radicals_formed": "CC(=O)[C]=CC=Nc1ccc(C)cc1 + [H] (hydrogen atom)", "enthalpy_of_homolysis_ev": 4.810}
{"bond": "C-H", "radicals_formed": "CC(=O)C=[C]C=Nc1ccc(C)cc1 + [H] (hydrogen atom)", "enthalpy_of_homolysis_ev": 4.519}
{"bond": "C-H", "radicals_formed": "CC(=O)C=C[C]=Nc1ccc(C)cc1 + [H] (hydrogen atom)", "enthalpy_of_homolysis_ev": 4.275}
{"bond": "C-H", "radicals_formed": "CC(=O)C=CC=Nc1[c]cc(C)cc1 + [H] (hydrogen atom)", "enthalpy_of_homolysis_ev": 4.869}
{"bond": "C-H", "radicals_formed": "CC(=O)C=CC=Nc1c[c]c(C)cc1 + [H] (hydrogen atom)", "enthalpy_of_homolysis_ev": 4.876}
{"bond": "C-H", "radicals_formed": "[CH2]c1ccc(N=CC=CC(C)=O)cc1 + [H] (hydrogen atom)", "enthalpy_of_homolysis_ev": 3.819}

**Cc1nc(S(C)(=O)=O)c[nH]1**

{"bond": "C-C", "radicals_formed": "[CH3] (methyl radical) + CS(=O)(=O)c1c[nH][c]n1", "enthalpy_of_homolysis_ev": 4.832}
{"bond": "C-S", "radicals_formed": "Cc1n[c]c[nH]1 + C[S](=O)=O", "enthalpy_of_homolysis_ev": 3.812}
{"bond": "C-S", "radicals_formed": "Cc1nc([S](=O)=O)c[nH]1 + [CH3] (methyl radical)", "enthalpy_of_homolysis_ev": 3.180}
{"bond": "C-H", "radicals_formed": "[CH2]c1nc(S(C)(=O)=O)c[nH]1 + [H] (hydrogen atom)", "enthalpy_of_homolysis_ev": 3.949}
{"bond": "C-H", "radicals_formed": "[CH2]S(=O)(=O)c1c[nH]c(C)n1 + [H] (hydrogen atom)", "enthalpy_of_homolysis_ev": 4.536}
{"bond": "C-H", "radicals_formed": "Cc1nc(S(C)(=O)=O)[c][nH]1 + [H] (hydrogen atom)", "enthalpy_of_homolysis_ev": 5.316}
{"bond": "N-H", "radicals_formed": "CC1=NC(S(C)(=O)=O)=C[N]1 + [H] (hydrogen atom)", "enthalpy_of_homolysis_ev": 4.198}